## Enthalpies of homolysis (computed, isolated molecules, 298.15 K, some bonds left out, ±0.02 eV)

### CCC1CCCC(Cc2ccccc2)O1

| bond | radicals formed | enthalpy of homolysis (eV) |
| --- | --- | --- |
| C-C | CCC1CCC[CH]O1 + [CH2]c1ccccc1 (benzyl radical) | 3.339 |
| C-C | [CH2]C (ethyl radical) + [CH]1CCCC(Cc2ccccc2)O1 | 3.824 |
| C-H | CCC1CCCC([CH]c2ccccc2)O1 + [H] (hydrogen atom) | 3.901 |
| C-C | [CH3] (methyl radical) + [CH2]C1CCCC(Cc2ccccc2)O1 | 3.951 |
| C-H | CCC1CCC[C](Cc2ccccc2)O1 + [H] (hydrogen atom) | 4.140 |
| C-H | CC[C]1CCCC(Cc2ccccc2)O1 + [H] (hydrogen atom) | 4.142 |
| C-H | CCC1C[CH]CC(Cc2ccccc2)O1 + [H] (hydrogen atom) | 4.285 |
| C-H | C[CH]C1CCCC(Cc2ccccc2)O1 + [H] (hydrogen atom) | 4.349 |
| C-H | CCC1[CH]CCC(Cc2ccccc2)O1 + [H] (hydrogen atom) | 4.361 |
| C-H | CCC1CC[CH]C(Cc2ccccc2)O1 + [H] (hydrogen atom) | 4.366 |
| C-H | [CH2]CC1CCCC(Cc2ccccc2)O1 + [H] (hydrogen atom) | 4.397 |
| C-C | [CH2]C1CCCC(CC)O1 + [c]1ccccc1 (phenyl radical) | 4.534 |
| C-H | CCC1CCCC(Cc2c[c]ccc2)O1 + [H] (hydrogen atom) | 4.873 |
| C-H | CCC1CCCC(Cc2[c]cccc2)O1 + [H] (hydrogen atom) | 4.889 |
| C-H | CCC1CCCC(Cc2cc[c]cc2)O1 + [H] (hydrogen atom) | 4.889 |

### CCC1CCCC(Cl)O1

| bond | radicals formed | enthalpy of homolysis (eV) |
| --- | --- | --- |
| C-Cl | CCC1CCC[CH]O1 + [Cl] (chlorine atom) | 3.681 |
| C-C | [CH2]C (ethyl radical) + ClC1CCC[CH]O1 | 3.861 |
| C-C | [CH3] (methyl radical) + [CH2]C1CCCC(Cl)O1 | 3.962 |
| C-H | CCC1CCC[C](Cl)O1 + [H] (hydrogen atom) | 4.169 |
| C-H | CC[C]1CCCC(Cl)O1 + [H] (hydrogen atom) | 4.186 |
| C-H | CCC1C[CH]CC(Cl)O1 + [H] (hydrogen atom) | 4.322 |
| C-H | C[CH]C1CCCC(Cl)O1 + [H] (hydrogen atom) | 4.332 |
| C-H | [CH2]CC1CCCC(Cl)O1 + [H] (hydrogen atom) | 4.403 |

### CCC1CCCC(NC(C)=O)O1

| bond | radicals formed | enthalpy of homolysis (eV) |
| --- | --- | --- |
| C-C | [CH2]C (ethyl radical) + CC(=O)NC1CCC[CH]O1 | 3.836 |
| C-C | CCC1CCCC(N[C]=O)O1 + [CH3] (methyl radical) | 3.838 |
| C-C | [CH3] (methyl radical) + [CH2]C1CCCC(NC(C)=O)O1 | 3.924 |
| C-H | CCC1CCC[C](NC(C)=O)O1 + [H] (hydrogen atom) | 4.055 |
| C-N | CCC1CCCC([NH])O1 + C[C]=O (acetyl radical) | 4.122 |
| C-H | CC[C]1CCCC(NC(C)=O)O1 + [H] (hydrogen atom) | 4.156 |
| C-N | CCC1CCC[CH]O1 + CC([NH])=O | 4.175 |
| C-H | [CH2]C(=O)NC1CCCC(CC)O1 + [H] (hydrogen atom) | 4.248 |
| C-H | CCC1C[CH]CC(NC(C)=O)O1 + [H] (hydrogen atom) | 4.298 |
| C-H | C[CH]C1CCCC(NC(C)=O)O1 + [H] (hydrogen atom) | 4.316 |
| C-H | CCC1CC[CH]C(NC(C)=O)O1 + [H] (hydrogen atom) | 4.358 |
| C-H | CCC1[CH]CCC(NC(C)=O)O1 + [H] (hydrogen atom) | 4.365 |
| C-H | [CH2]CC1CCCC(NC(C)=O)O1 + [H] (hydrogen atom) | 4.404 |
| N-H | CCC1CCCC([N]C(C)=O)O1 + [H] (hydrogen atom) | 4.693 |

### CCC1CCCC(O)O1

| bond | radicals formed | enthalpy of homolysis (eV) |
| --- | --- | --- |
| C-C | [CH2]C (ethyl radical) + OC1CCC[CH]O1 | 3.830 |
| C-C | [CH3] (methyl radical) + [CH2]C1CCCC(O)O1 | 3.937 |
| C-H | CCC1CCC[C](O)O1 + [H] (hydrogen atom) | 4.082 |
| C-H | CC[C]1CCCC(O)O1 + [H] (hydrogen atom) | 4.170 |
| C-H | CCC1C[CH]CC(O)O1 + [H] (hydrogen atom) | 4.313 |
| C-O | CCC1CCC[CH]O1 + [OH] (hydroxyl radical) | 4.318 |
| C-H | CCC1[CH]CCC(O)O1 + [H] (hydrogen atom) | 4.357 |
| C-H | C[CH]C1CCCC(O)O1 + [H] (hydrogen atom) | 4.364 |
| C-H | [CH2]CC1CCCC(O)O1 + [H] (hydrogen atom) | 4.405 |
| C-H | CCC1CC[CH]C(O)O1 + [H] (hydrogen atom) | 4.438 |
| O-H | CCC1CCCC([O])O1 + [H] (hydrogen atom) | 4.593 |